Calculated conformers of NC(=O)c1cccc(-c2ccco2)c1 (isolated molecules, atoms numbered as in the SMILES, hydrogens last, from a machine-learned potential, ±0.1 kcal/mol):

conformer	shape	energy above the lowest (kcal/mol)
1	H15-N1-C2-O3 160°; N1-C2-C4-C5 -20°; C7-C8-C9-C10 -177°	0.00
2	H15-N1-C2-O3 -161°; N1-C2-C4-C5 -161°; C7-C8-C9-C10 -5°	0.07
3	H15-N1-C2-O3 -159°; N1-C2-C4-C5 22°; C7-C8-C9-C10 4°	0.53